Computed reaction thermochemistry (isolated molecules, 298.15 K, ±0.03 eV)

reaction: reaction enthalpy (eV) | Gibbs energy of reaction (eV)
NN1CC(CO)CC1=O + chlorine (ClCl) -> NN1CC(Cl)(CO)CC1=O + hydrogen chloride (Cl): -1.381 | -1.332
NN1CC(CO)CC1=O -> NN1CC(C=O)CC1=O + hydrogen ([H][H]): 0.788 | 0.415
CC(CN)S(C)(=O)=O + chlorine (ClCl) -> CC(C(N)Cl)S(C)(=O)=O + hydrogen chloride (Cl): -1.475 | -1.439
CC(CN)S(C)(=O)=O + methane (C) -> ethylamine (CCN) + CCS(C)(=O)=O: 0.214 | 0.096